Calculated conformers (isolated molecules, atoms numbered as in the SMILES, hydrogens last, ±0.4 kJ/mol):

Oc1ccoc1:

{"conformer": "1", "shape": "H7-O1-C2-C3 180°", "energy_above_the_lowest_kj_per_mol": 0.00}
{"conformer": "2", "shape": "H7-O1-C2-C3 -3°", "energy_above_the_lowest_kj_per_mol": 1.51}

O=C(CC(F)(F)F)/N=C/c1ccco1:

{"conformer": "1", "shape": "O1-C2-C3-C4 -7°; C2-C3-C4-F5 -59°; O1-C2-N8-C9 31°; N8-C9-C10-C11 1°", "energy_above_the_lowest_kj_per_mol": 0.00}
{"conformer": "2", "shape": "O1-C2-C3-C4 -117°; C2-C3-C4-F5 -69°; O1-C2-N8-C9 45°; N8-C9-C10-C11 1°", "energy_above_the_lowest_kj_per_mol": 0.53}
{"conformer": "3", "shape": "O1-C2-C3-C4 -112°; C2-C3-C4-F5 174°; O1-C2-N8-C9 44°; N8-C9-C10-C11 0°", "energy_above_the_lowest_kj_per_mol": 0.62}
{"conformer": "4", "shape": "O1-C2-C3-C4 -3°; C2-C3-C4-F5 -179°; O1-C2-N8-C9 2°; N8-C9-C10-C11 -180°", "energy_above_the_lowest_kj_per_mol": 2.54}

O=C(CC(F)(F)F)/N=C\c1ccco1:

{"conformer": "1", "shape": "O1-C2-C3-C4 12°; C2-C3-C4-F5 177°; O1-C2-N8-C9 -89°; N8-C9-C10-C11 9°", "energy_above_the_lowest_kj_per_mol": 0.00}
{"conformer": "2", "shape": "O1-C2-C3-C4 13°; C2-C3-C4-F5 -64°; O1-C2-N8-C9 -89°; N8-C9-C10-C11 175°", "energy_above_the_lowest_kj_per_mol": 0.94}
{"conformer": "3", "shape": "O1-C2-C3-C4 -106°; C2-C3-C4-F5 -177°; O1-C2-N8-C9 77°; N8-C9-C10-C11 180°", "energy_above_the_lowest_kj_per_mol": 1.03}

CS/C=C/[C@H](O)CC(=O)O:

{"conformer": "1", "shape": "C1-S2-C3-C4 -178°; C3-C4-C5-O6 0°; C4-C5-O6-H17 177°; C4-C5-C7-C8 -177°; C5-C7-C8-O9 -14°; hydrogen bond O6-H···O9 2.07 Å", "energy_above_the_lowest_kj_per_mol": 0.00}
{"conformer": "2", "shape": "C1-S2-C3-C4 -149°; C3-C4-C5-O6 -130°; C4-C5-O6-H17 179°; C4-C5-C7-C8 -180°; C5-C7-C8-O9 -12°; hydrogen bond O6-H···O9 2.07 Å", "energy_above_the_lowest_kj_per_mol": 1.88}
{"conformer": "3", "shape": "C1-S2-C3-C4 177°; C3-C4-C5-O6 1°; C4-C5-O6-H17 -77°; C4-C5-C7-C8 64°; C5-C7-C8-O9 41°; hydrogen bond O6-H···O9 1.99 Å", "energy_above_the_lowest_kj_per_mol": 2.83}
{"conformer": "4", "shape": "C1-S2-C3-C4 -149°; C3-C4-C5-O6 -124°; C4-C5-O6-H17 -66°; C4-C5-C7-C8 63°; C5-C7-C8-O9 19°; hydrogen bond O6-H···O9 2.09 Å", "energy_above_the_lowest_kj_per_mol": 4.29}
{"conformer": "5", "shape": "C1-S2-C3-C4 151°; C3-C4-C5-O6 0°; C4-C5-O6-H17 -75°; C4-C5-C7-C8 54°; C5-C7-C8-O9 -123°", "energy_above_the_lowest_kj_per_mol": 8.89}

C[S@](=O)[C@H]1CC(=O)N1:

{"conformer": "1", "shape": "C1-S2-C4-C5 79°", "energy_above_the_lowest_kj_per_mol": 0.00}
{"conformer": "2", "shape": "C1-S2-C4-C5 -48°", "energy_above_the_lowest_kj_per_mol": 1.21}
{"conformer": "3", "shape": "C1-S2-C4-C5 -168°", "energy_above_the_lowest_kj_per_mol": 3.30}